Geometry, computed (gas phase, Å, at the energy minimum)

**CC(=O)N[C@@H](Br)OC(=O)c1ccc2snc(C(F)(F)F)c2c1, C12H8BrF3N2O3S**

30
C12H8BrF3N2O3S
O -2.776 -2.483 -3.128
C -0.141 0.830 -0.813
H 1.172 -0.947 0.792
S 2.834 1.784 4.243
H -5.100 -1.333 -3.102
H -4.326 -0.489 -4.442
H 0.141 3.181 0.318
H -0.696 -1.949 -2.388
C -0.703 -0.868 -2.369
C 1.302 2.758 2.066
C 2.763 -1.919 3.081
C 2.609 -0.432 3.256
C -2.984 -1.294 -3.017
O -0.131 -0.482 -1.139
F 3.357 -2.191 1.912
F 3.475 -2.474 4.045
C 1.209 0.070 1.151
C -4.298 -0.650 -3.365
Br 0.509 -0.320 -3.823
H 1.339 3.781 2.410
C 0.638 2.424 0.907
F 1.562 -2.512 3.054
N 3.147 0.158 4.284
C 0.591 1.089 0.450
H -4.440 0.305 -2.865
O -0.683 1.680 -1.472
H -2.168 0.576 -2.599
N -2.018 -0.418 -2.564
C 1.929 1.727 2.781
C 1.886 0.396 2.334

Rotational constants (GHz): 0.362, 0.095, 0.089

**C=C/C=C(/S)C(=O)OC, C6H8O2S**

17
C6H8O2S
S 1.992 -1.307 -2.000
H 1.166 -2.337 -2.209
C 1.271 2.736 0.959
O -1.132 -0.589 0.319
C -2.351 -1.284 0.613
C 1.327 0.700 -0.359
H -0.276 1.316 0.992
H 2.291 1.054 -0.713
H -2.872 -0.660 1.329
H -2.940 -1.410 -0.291
H -2.133 -2.260 1.037
C 0.683 1.588 0.587
H 0.800 3.402 1.666
O -0.643 -2.271 -1.067
C 0.923 -0.490 -0.863
H 2.236 3.026 0.564
C -0.344 -1.214 -0.564

Rotational constants (GHz): 1.402, 1.216, 0.654

**C=C/C=C(\S)C(=O)OC, C6H8O2S**

17
C6H8O2S
C -0.367 0.210 0.807
S -0.929 0.669 2.405
H 4.023 1.365 1.460
H -2.674 -0.463 -2.389
H -2.197 0.326 2.149
H 1.174 0.030 -0.584
C -1.403 -0.333 -0.113
O -0.910 -0.665 -1.312
H -2.318 -2.103 -1.822
O -2.568 -0.465 0.181
C 3.246 0.972 0.823
H 3.521 0.672 -0.179
C 0.919 0.339 0.420
C -1.884 -1.190 -2.221
C 1.981 0.860 1.253
H -1.343 -1.391 -3.139
H 1.730 1.169 2.260

Rotational constants (GHz): 1.919, 0.916, 0.623

**CO[C@@H]1C[C@@H](C#N)[C@H](S(=O)(=O)N[C@@H]2CCCNC2)N1, C11H20N4O3S**

39
C11H20N4O3S
H -2.073 -3.634 1.345
H -1.928 2.357 -0.954
H 0.677 4.049 0.911
N -1.253 -4.035 0.907
H 1.795 -2.747 1.090
H 1.725 1.875 -0.948
H -0.426 3.540 -4.226
C -0.709 -3.099 -0.064
H 0.065 -3.620 -0.638
H -0.870 -1.282 1.060
H -0.762 -5.064 2.643
N -1.093 2.624 -0.454
H 1.742 4.232 -0.505
C -0.276 -4.405 1.924
H -1.420 2.541 -3.162
N 0.533 -0.980 -0.427
C 0.912 3.675 -0.083
H 0.504 -4.990 1.428
H 1.374 -1.359 2.083
C 0.966 -2.251 1.607
N 2.534 1.365 2.054
S -0.321 0.146 -1.224
C 1.951 1.721 1.120
C 1.188 2.160 -0.043
H 1.266 -1.372 -1.000
C -0.079 -1.859 0.573
H -0.509 1.103 0.879
C -0.320 3.727 -0.968
H -1.602 4.318 -3.143
C 0.362 -3.211 2.627
O -1.714 -0.187 -1.264
O 0.147 3.597 -2.294
O 0.394 0.427 -2.428
C -0.891 3.492 -3.247
H -0.400 -2.688 3.212
C -0.222 1.535 -0.083
H -0.905 4.646 -0.876
H 1.128 -3.548 3.327
H -1.492 -2.799 -0.759

Rotational constants (GHz): 0.682, 0.212, 0.177

**C/N=C/C=C\C=O, C5H7NO**

14
C5H7NO
H 3.447 0.873 -1.145
H -2.654 -1.939 1.003
H -2.735 -0.531 2.043
C -0.423 -0.086 0.118
C 2.507 0.560 -0.659
H -0.794 1.163 -1.584
C -2.076 -1.101 1.391
H 0.329 -0.533 0.766
H -1.230 -1.482 1.971
C 1.286 1.036 -1.338
C 0.016 0.751 -0.994
O 2.544 -0.118 0.346
H 1.460 1.667 -2.199
N -1.677 -0.260 0.281

Rotational constants (GHz): 6.213, 1.379, 1.136